# Enthalpies of homolysis (computed, gas phase, 298.15 K, machine-learned potential, ±2 kJ/mol)

## CS(=O)(=O)CCC(Cl)c1ccccc1

| bond | radicals formed | enthalpy of homolysis (kJ/mol) |
| --- | --- | --- |
| C-S | [CH3] + O=[S](=O)CCC(Cl)c1ccccc1 | 302 |
| C-Cl | CS(=O)(=O)CC[CH]c1ccccc1 + [Cl] | 304 |
| C-S | C[S](=O)=O + [CH2]CC(Cl)c1ccccc1 | 305 |
| C-C | [CH2]CS(C)(=O)=O + Cl[CH]c1ccccc1 | 322 |
| C-H | CS(=O)(=O)CC[C](Cl)c1ccccc1 + [H] | 364 |
| C-C | [CH2]S(C)(=O)=O + [CH2]C(Cl)c1ccccc1 | 392 |
| C-H | CS(=O)(=O)C[CH]C(Cl)c1ccccc1 + [H] | 408 |
| C-H | CS(=O)(=O)[CH]CC(Cl)c1ccccc1 + [H] | 420 |
| C-C | CS(=O)(=O)CC[CH]Cl + [c]1ccccc1 | 425 |
| C-H | [CH2]S(=O)(=O)CCC(Cl)c1ccccc1 + [H] | 438 |
| C-H | CS(=O)(=O)CCC(Cl)c1c[c]ccc1 + [H] | 472 |
| C-H | CS(=O)(=O)CCC(Cl)c1cc[c]cc1 + [H] | 473 |
| C-H | CS(=O)(=O)CCC(Cl)c1[c]cccc1 + [H] | 473 |

## CC(C)(C)c1ccc(-c2ccc(Cl)cc2)[nH]1

| bond | radicals formed | enthalpy of homolysis (kJ/mol) |
| --- | --- | --- |
| C-C | [CH3] + C[C](C)c1ccc(-c2ccc(Cl)cc2)[nH]1 | 305 |
| N-H | CC(C)(C)C1=CC=C(c2ccc(Cl)cc2)[N]1 + [H] | 357 |
| C-Cl | CC(C)(C)c1ccc(-c2cc[c]cc2)[nH]1 + [Cl] | 407 |
| C-H | [CH2]C(C)(C)c1ccc(-c2ccc(Cl)cc2)[nH]1 + [H] | 426 |
| C-C | C[C](C)C + Clc1ccc(-c2cc[c][nH]2)cc1 | 451 |
| C-H | CC(C)(C)c1ccc(-c2[c]cc(Cl)cc2)[nH]1 + [H] | 467 |
| C-H | CC(C)(C)c1ccc(-c2c[c]c(Cl)cc2)[nH]1 + [H] | 478 |
| C-H | CC(C)(C)c1c[c]c(-c2ccc(Cl)cc2)[nH]1 + [H] | 498 |
| C-H | CC(C)(C)c1[c]cc(-c2ccc(Cl)cc2)[nH]1 + [H] | 498 |
| C-C | CC(C)(C)c1cc[c][nH]1 + Clc1cc[c]cc1 | 532 |

## O=Cc1cccc([N+](=O)[O-])n1

| bond | radicals formed | enthalpy of homolysis (kJ/mol) |
| --- | --- | --- |
| C-N | O=Cc1ccc[c]n1 + O=[N+][O-] | 275 |
| C-H | O=[C]c1cccc([N+](=O)[O-])n1 + [H] | 394 |
| C-C | [CH]=O + O=[N+]([O-])c1ccc[c]n1 | 395 |
| C-H | O=Cc1c[c]cc([N+](=O)[O-])n1 + [H] | 475 |
| C-H | O=Cc1cc[c]c([N+](=O)[O-])n1 + [H] | 484 |
| C-H | O=Cc1[c]ccc([N+](=O)[O-])n1 + [H] | 486 |

## CSc1cc(C(C)(C)C)on1

| bond | radicals formed | enthalpy of homolysis (kJ/mol) |
| --- | --- | --- |
| C-S | [CH3] + CC(C)(C)c1cc([S])no1 | 302 |
| C-C | CSc1cc([C](C)C)on1 + [CH3] | 316 |
| C-S | C[S] + CC(C)(C)c1c[c]no1 | 383 |
| C-H | [CH2]Sc1cc(C(C)(C)C)on1 + [H] | 401 |
| C-H | [CH2]C(C)(C)c1cc(SC)no1 + [H] | 431 |
| C-C | CSc1c[c]on1 + C[C](C)C | 457 |
| C-H | CSc1[c]c(C(C)(C)C)on1 + [H] | 508 |